## Computed proton affinities (gas phase, 298.15 K, machine-learned potential, ±1.8 kJ/mol)

### NC=CCN

ion formed: atom, proton affinity (kJ/mol)
- NC=CC[NH3+]: N, 940
- NCC=C[NH3+]: N, 933

### NC=CN

- NC=C[NH3+]: N, 900

### NC=CO

- [NH3+]C=CO: N, 892
- NC=C[OH2+]: O, 760

### NC=COC(F)(F)F

- [NH3+]C=COC(F)(F)F: N, 848

### NC=Cc1ccc(C(F)(F)F)cc1

- [NH3+]C=Cc1ccc(C(F)(F)F)cc1: N, 860

### NC=Cc1ccc(Cl)cc1

- [NH3+]C=Cc1ccc(Cl)cc1: N, 873

### NC=Cc1ccc(N)cc1

- NC=Cc1ccc([NH3+])cc1: N, 907
- Nc1ccc(C=C[NH3+])cc1: N, 907

### NCC=CBr

- [NH3+]CC=CBr: N, 913

### NCC=CC=O

- [NH3+]CC=CC=O: N, 924

### NCC=CCC(=O)O

- [NH3+]CC=CCC(=O)O: N, 958

### NCC=CCc1ccccc1

- [NH3+]CC=CCc1ccccc1: N, 954

### NCC=CCl

- [NH3+]CC=CCl: N, 912